Calculated electron affinities of radicals (gas phase, 298.15 K, ±2 kJ/mol)

radical: anion; electron affinity (kJ/mol)
- [CH2]C(=O)c1ccc(C(C)C)o1: [CH2-]C(=O)c1ccc(C(C)C)o1; 193
- [CH2]C(=O)c1ccc(C(F)(F)F)o1: [CH2-]C(=O)c1ccc(C(F)(F)F)o1; 233